Computed isomers of C9H20N2SSi (gas phase, 298.15 K, machine-learned potential, ±0.2 kcal/mol):

isomer: relative enthalpy (kcal/mol)
- C[Si](C)(C)[C@H]1NCN[C@@H]2CCS[C@H]21: 6.1
- C[Si](C)(C)[C@H]1NCN[C@H]2CCS[C@@H]12: 0.0
- C[Si](C)(C)[C@H]1NCN[C@@H]2CCS[C@@H]21: 4.0
- C[Si](C)(C)[C@H]1NCN[C@H]2CCS[C@H]12: 2.8